Acidities, calculated (gas phase, 298.15 K, machine-learned potential, ±2 kJ/mol)

CCCOC(=O)CSC:

ion formed: atom, deprotonation enthalpy (kJ/mol)
CCCOC(=O)[CH-]SC: C, 1504.9

CCC=CC(=O)O:

CCC=CC(=O)[O-]: O, 1447.5

CC(OS(C)(=O)=O)c1ccc(C(F)(F)F)cc1:

[CH2-]S(=O)(=O)OC(C)c1ccc(C(F)(F)F)cc1: C, 1493.5

CC(O)(O)[SiH3]:

CC([O-])(O)[SiH3]: O, 1490.0

O=C(NC[N+](=O)[O-])C(Cl)CCc1ccccc1:

O=C([N-]C[N+](=O)[O-])C(Cl)CCc1ccccc1: N, 1403.1
O=C(N[CH-][N+](=O)[O-])C(Cl)CCc1ccccc1: C, 1428.7
O=C(NC[N+](=O)[O-])[C-](Cl)CCc1ccccc1: C, 1468.5

COc1ccc(C2CNC2=O)cc1:

COc1ccc(C2C[N-]C2=O)cc1: N, 1484.8
COc1ccc([C-]2CNC2=O)cc1: C, 1500.0